Relaxed molecules: calculated positions (nm); atoms in the order of the SMILES, hydrogens last

N[C@@H]1CC[C@H]1C1CC1

atom x y z
N1 0.0865 0.2092 0.0715
C2 0.0286 0.1330 -0.0368
C3 -0.1065 0.1699 -0.1032
C4 -0.1354 0.0186 -0.1138
C5 -0.0315 -0.0044 -0.0016
C6 0.0556 -0.1256 -0.0045
C7 0.0138 -0.2494 0.0701
C8 0.1295 -0.1669 0.1195
H9 0.0153 0.2338 0.1390
H10 0.1266 0.2959 0.0379
H11 0.1048 0.1196 -0.1139
H12 -0.1724 0.2173 -0.0303
H13 -0.1049 0.2293 -0.1943
H14 -0.0994 -0.0222 -0.2082
H15 -0.2372 -0.0155 -0.0966
H16 -0.0807 0.0034 0.0960
H17 0.1072 -0.1420 -0.0985
H18 0.0353 -0.3455 0.0260
H19 -0.0787 -0.2445 0.1256
H20 0.2289 -0.2075 0.1085
H21 0.1147 -0.1064 0.2077

Bonds of each atom but hydrogen, with their lengths:
N1: C2 0.1445, H9 0.1011, H10 0.1013
C2: N1 0.1445, C3 0.1550, C5 0.1540, H11 0.1092
C3: C2 0.1550, C4 0.1544, H12 0.1091, H13 0.1088
C4: C3 0.1544, C5 0.1546, H14 0.1090, H15 0.1087
C5: C2 0.1540, C4 0.1546, C6 0.1493, H16 0.1096
C6: C5 0.1493, C7 0.1505, C8 0.1501, H17 0.1085
C7: C6 0.1505, C8 0.1504, H18 0.1079, H19 0.1080
C8: C6 0.1501, C7 0.1504, H20 0.1079, H21 0.1080

Angles: N1–C2–C3 123°, N1–C2–C5 117°, C3–C2–C5 88°, C2–C3–C4 88°, C3–C4–C5 88°, C2–C5–C4 88°, C2–C5–C6 119°, C4–C5–C6 120°, C5–C6–C7 120°, C5–C6–C8 120°, C7–C6–C8 60°, C6–C7–C8 60°, C6–C8–C7 60°

O=CC/N=C\Oc1ccccc1

atom x y z
O1 -0.0346 -0.2841 -0.0044
C2 0.0745 -0.3146 0.0366
C3 0.1432 -0.2513 0.1555
N4 0.0574 -0.1619 0.2296
C5 0.0262 -0.0540 0.1727
O6 0.0801 -0.0130 0.0543
C7 0.0051 0.0774 -0.0187
C8 -0.1308 0.0569 -0.0388
C9 -0.2019 0.1487 -0.1153
C10 -0.1374 0.2581 -0.1720
C11 -0.0008 0.2758 -0.1522
C12 0.0712 0.1855 -0.0750
H13 0.1334 -0.3940 -0.0125
H14 0.2332 -0.2024 0.1166
H15 0.1766 -0.3321 0.2207
H16 -0.0432 0.0160 0.2180
H17 -0.1783 -0.0313 0.0022
H18 -0.3076 0.1336 -0.1317
H19 -0.1931 0.3287 -0.2317
H20 0.0498 0.3604 -0.1966
H21 0.1771 0.1976 -0.0578

Bonds of each atom but hydrogen, with their lengths:
O1: C2 0.1205
C2: O1 0.1205, C3 0.1512, H13 0.1104
C3: C2 0.1512, N4 0.1444, H14 0.1096, H15 0.1091
N4: C3 0.1444, C5 0.1259
C5: N4 0.1259, O6 0.1364, H16 0.1085
O6: C5 0.1364, C7 0.1383
C7: O6 0.1383, C8 0.1389, C12 0.1387
C8: C7 0.1389, C9 0.1390, H17 0.1082
C9: C8 0.1390, C10 0.1391, H18 0.1080
C10: C9 0.1391, C11 0.1392, H19 0.1079
C11: C10 0.1392, C12 0.1389, H20 0.1081
C12: C7 0.1387, C11 0.1389, H21 0.1080

Angles: O1–C2–C3 125°, C2–C3–N4 113°, C3–N4–C5 116°, N4–C5–O6 124°, C5–O6–C7 116°, O6–C7–C8 121°, O6–C7–C12 118°, C8–C7–C12 122°, C7–C8–C9 119°, C8–C9–C10 120°, C9–C10–C11 120°, C10–C11–C12 120°, C7–C12–C11 119°

COc1ccc(/C=C\N(C)C)cc1

atom x y z
C1 -0.0739 0.4534 -0.1890
O2 -0.0170 0.3879 -0.0776
C3 -0.0064 0.2524 -0.0851
C4 -0.0478 0.1759 -0.1936
C5 -0.0316 0.0376 -0.1899
C6 0.0235 -0.0275 -0.0795
C7 0.0422 -0.1727 -0.0838
C8 0.0583 -0.2598 0.0175
N9 0.0499 -0.2336 0.1550
C10 -0.0778 -0.1794 0.1995
C11 0.0904 -0.3465 0.2366
C12 0.0653 0.0521 0.0284
C13 0.0510 0.1895 0.0257
H14 -0.0738 0.5592 -0.1649
H15 -0.1765 0.4202 -0.2063
H16 -0.0148 0.4367 -0.2792
H17 -0.0916 0.2217 -0.2809
H18 -0.0630 -0.0210 -0.2753
H19 0.0460 -0.2160 -0.1830
H20 0.0809 -0.3630 -0.0083
H21 -0.1573 -0.2549 0.1935
H22 -0.1065 -0.0942 0.1387
H23 -0.0688 -0.1466 0.3030
H24 0.0949 -0.3158 0.3409
H25 0.0204 -0.4309 0.2284
H26 0.1894 -0.3801 0.2066
H27 0.1108 0.0047 0.1142
H28 0.0838 0.2507 0.1084

Bonds of each atom but hydrogen, with their lengths:
C1: O2 0.1412, H14 0.1085, H15 0.1092, H16 0.1091
O2: C1 0.1412, C3 0.1361
C3: O2 0.1361, C4 0.1391, C13 0.1397
C4: C3 0.1391, C5 0.1393, H17 0.1079
C5: C4 0.1393, C6 0.1395, H18 0.1082
C6: C5 0.1395, C7 0.1465, C12 0.1404
C7: C6 0.1465, C8 0.1346, H19 0.1083
C8: C7 0.1346, N9 0.1402, H20 0.1088
N9: C8 0.1402, C10 0.1457, C11 0.1451
C10: N9 0.1457, H21 0.1098, H22 0.1085, H23 0.1089
C11: N9 0.1451, H24 0.1088, H25 0.1100, H26 0.1088
C12: C6 0.1404, C13 0.1382, H27 0.1081
C13: C3 0.1397, C12 0.1382, H28 0.1080

Angles: C1–O2–C3 117°, O2–C3–C4 125°, O2–C3–C13 116°, C4–C3–C13 120°, C3–C4–C5 119°, C4–C5–C6 122°, C5–C6–C7 119°, C5–C6–C12 117°, C7–C6–C12 123°, C6–C7–C8 129°, C7–C8–N9 128°, C8–N9–C10 115°, C8–N9–C11 113°, C10–N9–C11 111°, C6–C12–C13 121°, C3–C13–C12 120°

C/N=C(\S)CCCl

atom x y z
C1 0.1735 -0.0001 -0.1709
N2 0.0590 0.0340 -0.0883
C3 0.0290 -0.0431 0.0075
S4 0.1217 -0.1912 0.0438
C5 -0.0884 -0.0135 0.0968
C6 -0.1576 0.1152 0.0575
Cl7 -0.2957 0.1450 0.1669
H8 0.1597 -0.0975 -0.2186
H9 0.2648 -0.0045 -0.1109
H10 0.1860 0.0751 -0.2481
H11 0.0488 -0.2263 0.1502
H12 -0.0542 -0.0072 0.2003
H13 -0.1590 -0.0967 0.0920
H14 -0.0910 0.2004 0.0655
H15 -0.1966 0.1106 -0.0435

Bonds of each atom but hydrogen, with their lengths:
C1: N2 0.1452, H8 0.1093, H9 0.1093, H10 0.1085
N2: C1 0.1452, C3 0.1266
C3: N2 0.1266, S4 0.1785, C5 0.1504
S4: C3 0.1785, H11 0.1337
C5: C3 0.1504, C6 0.1513, H12 0.1092, H13 0.1092
C6: C5 0.1513, Cl7 0.1787, H14 0.1084, H15 0.1084
Cl7: C6 0.1787

Angles: C1–N2–C3 118°, N2–C3–S4 122°, N2–C3–C5 121°, S4–C3–C5 117°, C3–C5–C6 112°, C5–C6–Cl7 110°

CC(=O)C[C@@H]1C=C([N+](=O)[O-])C1

atom x y z
C1 -0.3296 0.0650 0.0062
C2 -0.2064 -0.0175 0.0321
O3 -0.1997 -0.0964 0.1238
C4 -0.0897 0.0039 -0.0621
C5 0.0317 -0.0787 -0.0254
C6 0.1034 -0.0380 0.1022
C7 0.2141 -0.0069 0.0342
N8 0.3422 0.0427 0.0774
O9 0.3574 0.0651 0.1966
O10 0.4267 0.0588 -0.0099
C11 0.1637 -0.0423 -0.1023
H12 -0.3067 0.1704 0.0227
H13 -0.3615 0.0547 -0.0974
H14 -0.4094 0.0343 0.0731
H15 -0.1231 -0.0196 -0.1637
H16 -0.0649 0.1105 -0.0625
H17 0.0082 -0.1850 -0.0282
H18 0.0747 -0.0364 0.2059
H19 0.2138 -0.1259 -0.1504
H20 0.1548 0.0407 -0.1720

Bonds of each atom but hydrogen, with their lengths:
C1: C2 0.1505, H12 0.1091, H13 0.1089, H14 0.1086
C2: C1 0.1505, O3 0.1212, C4 0.1515
O3: C2 0.1212
C4: C2 0.1515, C5 0.1514, H15 0.1095, H16 0.1094
C5: C4 0.1514, C6 0.1519, C11 0.1570, H17 0.1089
C6: C5 0.1519, C7 0.1336, H18 0.1076
C7: C6 0.1336, N8 0.1440, C11 0.1498
N8: C7 0.1440, O9 0.1222, O10 0.1226
O9: N8 0.1222
O10: N8 0.1226
C11: C5 0.1570, C7 0.1498, H19 0.1087, H20 0.1087

Angles: C1–C2–O3 122°, C1–C2–C4 116°, O3–C2–C4 121°, C2–C4–C5 113°, C4–C5–C6 116°, C4–C5–C11 115°, C6–C5–C11 87°, C5–C6–C7 91°, C6–C7–N8 132°, C6–C7–C11 97°, N8–C7–C11 131°, C7–N8–O9 118°, C7–N8–O10 116°, O9–N8–O10 126°, C5–C11–C7 84°

OCCCC=C=CCF

atom x y z
O1 -0.1448 0.0239 -0.1548
C2 -0.0456 0.1226 -0.1764
C3 0.0937 0.0652 -0.1973
C4 0.1608 0.0138 -0.0699
C5 0.0897 -0.1034 -0.0080
C6 0.0422 -0.1042 0.1138
C7 -0.0100 -0.1005 0.2336
C8 -0.1499 -0.0538 0.2598
F9 -0.2088 -0.0075 0.1432
H10 -0.1424 -0.0025 -0.0624
H11 -0.0759 0.1761 -0.2663
H12 -0.0444 0.1949 -0.0941
H13 0.0870 -0.0150 -0.2711
H14 0.1569 0.1433 -0.2402
H15 0.2631 -0.0164 -0.0937
H16 0.1675 0.0944 0.0034
H17 0.0764 -0.1918 -0.0694
H18 0.0471 -0.1322 0.3201
H19 -0.1508 0.0281 0.3317
H20 -0.2119 -0.1350 0.2978

Bonds of each atom but hydrogen, with their lengths:
O1: C2 0.1416, H10 0.0961
C2: O1 0.1416, C3 0.1521, H11 0.1089, H12 0.1096
C3: C2 0.1521, C4 0.1529, H13 0.1092, H14 0.1092
C4: C3 0.1529, C5 0.1504, H15 0.1093, H16 0.1092
C5: C4 0.1504, C6 0.1307, H17 0.1085
C6: C5 0.1307, C7 0.1307
C7: C6 0.1307, C8 0.1498, H18 0.1084
C8: C7 0.1498, F9 0.1386, H19 0.1090, H20 0.1090
F9: C8 0.1386

Angles: O1–C2–C3 114°, C2–C3–C4 114°, C3–C4–C5 113°, C4–C5–C6 124°, C5–C6–C7 177°, C6–C7–C8 123°, C7–C8–F9 111°

COCc1ccnc(CO)n1

atom x y z
C1 0.2551 -0.2832 -0.0858
O2 0.1301 -0.2213 -0.0644
C3 0.1452 -0.0857 -0.0318
C4 0.0110 -0.0235 -0.0080
C5 -0.1079 -0.0949 -0.0191
C6 -0.2244 -0.0249 0.0061
N7 -0.2244 0.1044 0.0398
C8 -0.1053 0.1631 0.0475
C9 -0.1039 0.3089 0.0850
O10 -0.2324 0.3591 0.1100
N11 0.0129 0.1055 0.0252
H12 0.3176 -0.2773 0.0037
H13 0.3083 -0.2366 -0.1691
H14 0.2357 -0.3875 -0.1093
H15 0.2058 -0.0733 0.0586
H16 0.1954 -0.0310 -0.1124
H17 -0.1077 -0.1992 -0.0462
H18 -0.3212 -0.0730 -0.0004
H19 -0.0562 0.3643 0.0037
H20 -0.0408 0.3205 0.1735
H21 -0.2932 0.2860 0.0933

Bonds of each atom but hydrogen, with their lengths:
C1: O2 0.1411, H12 0.1093, H13 0.1093, H14 0.1087
O2: C1 0.1411, C3 0.1403
C3: O2 0.1403, C4 0.1498, H15 0.1095, H16 0.1096
C4: C3 0.1498, C5 0.1391, N11 0.1332
C5: C4 0.1391, C6 0.1382, H17 0.1078
C6: C5 0.1382, N7 0.1336, H18 0.1083
N7: C6 0.1336, C8 0.1330
C8: N7 0.1330, C9 0.1506, N11 0.1334
C9: C8 0.1506, O10 0.1402, H19 0.1093, H20 0.1093
O10: C9 0.1402, H21 0.0965
N11: C4 0.1332, C8 0.1334

Angles: C1–O2–C3 111°, O2–C3–C4 110°, C3–C4–C5 123°, C3–C4–N11 115°, C5–C4–N11 122°, C4–C5–C6 116°, C5–C6–N7 122°, C6–N7–C8 116°, N7–C8–C9 117°, N7–C8–N11 126°, C9–C8–N11 117°, C8–C9–O10 112°, C4–N11–C8 117°

CC#CN(CC(=O)O)C(=O)O

atom x y z
C1 -0.0092 -0.2120 -0.2732
C2 -0.0302 -0.1265 -0.1569
C3 -0.0467 -0.0591 -0.0586
N4 -0.0644 0.0233 0.0478
C5 -0.0110 0.1573 0.0420
C6 0.1337 0.1622 0.0864
O7 0.1987 0.0685 0.1227
O8 0.1802 0.2883 0.0794
C9 -0.1051 -0.0223 0.1709
O10 -0.1098 0.0475 0.2692
O11 -0.1410 -0.1513 0.1672
H12 -0.0666 -0.1768 -0.3588
H13 -0.0410 -0.3136 -0.2507
H14 0.0960 -0.2149 -0.3009
H15 -0.0183 0.1942 -0.0600
H16 -0.0691 0.2222 0.1072
H17 0.2719 0.2856 0.1096
H18 -0.1680 -0.1728 0.2571

Bonds of each atom but hydrogen, with their lengths:
C1: C2 0.1459, H12 0.1089, H13 0.1088, H14 0.1088
C2: C1 0.1459, C3 0.1203
C3: C2 0.1203, N4 0.1357
N4: C3 0.1357, C5 0.1444, C9 0.1374
C5: N4 0.1444, C6 0.1514, H15 0.1087, H16 0.1088
C6: C5 0.1514, O7 0.1197, O8 0.1346
O7: C6 0.1197
O8: C6 0.1346, H17 0.0966
C9: N4 0.1374, O10 0.1207, O11 0.1340
O10: C9 0.1207
O11: C9 0.1340, H18 0.0963

Angles: C1–C2–C3 178°, C2–C3–N4 177°, C3–N4–C5 119°, C3–N4–C9 123°, C5–N4–C9 117°, N4–C5–C6 112°, C5–C6–O7 126°, C5–C6–O8 110°, O7–C6–O8 124°, N4–C9–O10 123°, N4–C9–O11 112°, O10–C9–O11 125°